Computed acidities (gas phase, 298.15 K, ±2 kJ/mol):

**C=Cc1ccnc(C(C)=O)n1**

| ion formed | atom | deprotonation enthalpy (kJ/mol) |
| --- | --- | --- |
| C=Cc1ccnc(C([CH2-])=O)n1 | C | 1518.3 |

**Cc1ccc(C2CN2)cc1**

| ion formed | atom | deprotonation enthalpy (kJ/mol) |
| --- | --- | --- |
| Cc1ccc(C2C[N-]2)cc1 | N | 1589.1 |